Enthalpies of homolysis (calculated, gas phase, 298.15 K, from a machine-learned potential, ±0.5 kcal/mol):

**CSC1CCC(=O)C(N(C)C)C1**

| bond | radicals formed | enthalpy of homolysis (kcal/mol) |
| --- | --- | --- |
| C-N | CSC1C[CH]C(=O)CC1 + C[N]C | 69.3 |
| C-S | C[S] + CN(C)C1C[CH]CCC1=O | 71.9 |
| C-S | methyl radical ([CH3]) + CN(C)C1CC([S])CCC1=O | 72.6 |
| C-N | C[N]C1CC(SC)CCC1=O + methyl radical ([CH3]) | 76.3 |
| C-H | CSC1CCC(=O)[C](N(C)C)C1 + hydrogen atom ([H]) | 78.3 |
| C-H | CSC1C[CH]C(=O)C(N(C)C)C1 + hydrogen atom ([H]) | 91.7 |
| C-H | [CH2]SC1CCC(=O)C(N(C)C)C1 + hydrogen atom ([H]) | 92.2 |
| C-H | CS[C]1CCC(=O)C(N(C)C)C1 + hydrogen atom ([H]) | 92.3 |
| C-H | [CH2]N(C)C1CC(SC)CCC1=O + hydrogen atom ([H]) | 92.8 |
| C-H | CSC1[CH]C(N(C)C)C(=O)CC1 + hydrogen atom ([H]) | 96.9 |
| C-H | CSC1[CH]CC(=O)C(N(C)C)C1 + hydrogen atom ([H]) | 98.0 |

**CSC1CCC(=O)C(N)C1**

| bond | radicals formed | enthalpy of homolysis (kcal/mol) |
| --- | --- | --- |
| C-S | C[S] + NC1C[CH]CCC1=O | 72.2 |
| C-S | methyl radical ([CH3]) + NC1CC([S])CCC1=O | 74.0 |
| C-H | CSC1CCC(=O)[C](N)C1 + hydrogen atom ([H]) | 74.5 |
| C-N | CSC1C[CH]C(=O)CC1 + amino radical ([NH2]) | 79.3 |
| C-H | CS[C]1CCC(=O)C(N)C1 + hydrogen atom ([H]) | 92.3 |
| C-H | CSC1C[CH]C(=O)C(N)C1 + hydrogen atom ([H]) | 92.7 |
| C-H | [CH2]SC1CCC(=O)C(N)C1 + hydrogen atom ([H]) | 93.6 |
| C-H | CSC1[CH]CC(=O)C(N)C1 + hydrogen atom ([H]) | 97.6 |
| C-H | CSC1[CH]C(N)C(=O)CC1 + hydrogen atom ([H]) | 97.6 |
| N-H | CSC1CCC(=O)C([NH])C1 + hydrogen atom ([H]) | 100.3 |

**CSC1CCC(=O)C(NC(C)=O)C1**

| bond | radicals formed | enthalpy of homolysis (kcal/mol) |
| --- | --- | --- |
| C-S | C[S] + CC(=O)NC1C[CH]CCC1=O | 73.7 |
| C-S | methyl radical ([CH3]) + CC(=O)NC1CC([S])CCC1=O | 75.7 |
| C-H | CSC1CCC(=O)[C](NC(C)=O)C1 + hydrogen atom ([H]) | 82.5 |
| C-C | CSC1CCC(=O)C(N[C]=O)C1 + methyl radical ([CH3]) | 89.6 |
| C-H | CS[C]1CCC(=O)C(NC(C)=O)C1 + hydrogen atom ([H]) | 91.8 |
| C-N | CSC1C[CH]C(=O)CC1 + CC([NH])=O | 91.9 |
| C-H | CSC1C[CH]C(=O)C(NC(C)=O)C1 + hydrogen atom ([H]) | 92.7 |
| C-H | [CH2]SC1CCC(=O)C(NC(C)=O)C1 + hydrogen atom ([H]) | 95.0 |
| C-H | [CH2]C(=O)NC1CC(SC)CCC1=O + hydrogen atom ([H]) | 98.4 |
| C-H | CSC1[CH]CC(=O)C(NC(C)=O)C1 + hydrogen atom ([H]) | 98.4 |
| C-H | CSC1[CH]C(NC(C)=O)C(=O)CC1 + hydrogen atom ([H]) | 98.8 |
| C-N | CSC1CCC(=O)C([NH])C1 + acetyl radical (C[C]=O) | 99.4 |
| N-H | CSC1CCC(=O)C([N]C(C)=O)C1 + hydrogen atom ([H]) | 110.5 |

**CSC1CCC(=O)C(O)C1**

| bond | radicals formed | enthalpy of homolysis (kcal/mol) |
| --- | --- | --- |
| C-S | C[S] + O=C1CC[CH]CC1O | 72.0 |
| C-S | methyl radical ([CH3]) + O=C1CCC([S])CC1O | 73.9 |
| C-H | CSC1CCC(=O)[C](O)C1 + hydrogen atom ([H]) | 78.3 |
| C-O | CSC1C[CH]C(=O)CC1 + hydroxyl radical ([OH]) | 89.8 |
| C-H | CS[C]1CCC(=O)C(O)C1 + hydrogen atom ([H]) | 92.1 |
| C-H | CSC1C[CH]C(=O)C(O)C1 + hydrogen atom ([H]) | 92.5 |
| C-H | [CH2]SC1CCC(=O)C(O)C1 + hydrogen atom ([H]) | 93.8 |
| C-H | CSC1[CH]CC(=O)C(O)C1 + hydrogen atom ([H]) | 99.6 |
| C-H | CSC1[CH]C(O)C(=O)CC1 + hydrogen atom ([H]) | 100.3 |
| O-H | CSC1CCC(=O)C([O])C1 + hydrogen atom ([H]) | 107.7 |

**CSC1CCC(=O)C(OC(C)=O)C1**

| bond | radicals formed | enthalpy of homolysis (kcal/mol) |
| --- | --- | --- |
| C-S | C[S] + CC(=O)OC1C[CH]CCC1=O | 72.0 |
| C-S | methyl radical ([CH3]) + CC(=O)OC1CC([S])CCC1=O | 74.1 |
| C-O | CSC1C[CH]C(=O)CC1 + CC([O])=O | 80.7 |
| C-H | CSC1CCC(=O)[C](OC(C)=O)C1 + hydrogen atom ([H]) | 89.9 |
| C-H | CS[C]1CCC(=O)C(OC(C)=O)C1 + hydrogen atom ([H]) | 92.3 |
| C-H | CSC1C[CH]C(=O)C(OC(C)=O)C1 + hydrogen atom ([H]) | 92.8 |
| C-H | [CH2]SC1CCC(=O)C(OC(C)=O)C1 + hydrogen atom ([H]) | 93.6 |
| C-C | CSC1CCC(=O)C(O[C]=O)C1 + methyl radical ([CH3]) | 95.6 |
| C-H | CSC1[CH]CC(=O)C(OC(C)=O)C1 + hydrogen atom ([H]) | 97.6 |
| C-H | CSC1[CH]C(OC(C)=O)C(=O)CC1 + hydrogen atom ([H]) | 98.4 |
| C-O | CSC1CCC(=O)C([O])C1 + acetyl radical (C[C]=O) | 98.6 |
| C-H | [CH2]C(=O)OC1CC(SC)CCC1=O + hydrogen atom ([H]) | 98.8 |

**CSC1CCC(=O)C([N+](=O)[O-])C1**

| bond | radicals formed | enthalpy of homolysis (kcal/mol) |
| --- | --- | --- |
| C-N | CSC1C[CH]C(=O)CC1 + O=[N+][O-] | 50.2 |
| C-S | C[S] + O=C1CC[CH]CC1[N+](=O)[O-] | 72.4 |
| C-S | methyl radical ([CH3]) + O=C1CCC([S])CC1[N+](=O)[O-] | 74.6 |
| C-H | CS[C]1CCC(=O)C([N+](=O)[O-])C1 + hydrogen atom ([H]) | 91.6 |
| C-H | CSC1C[CH]C(=O)C([N+](=O)[O-])C1 + hydrogen atom ([H]) | 92.6 |
| C-H | [CH2]SC1CCC(=O)C([N+](=O)[O-])C1 + hydrogen atom ([H]) | 94.4 |
| C-H | CSC1CCC(=O)[C]([N+](=O)[O-])C1 + hydrogen atom ([H]) | 94.5 |
| C-H | CSC1[CH]C([N+](=O)[O-])C(=O)CC1 + hydrogen atom ([H]) | 97.7 |
| C-H | CSC1[CH]CC(=O)C([N+](=O)[O-])C1 + hydrogen atom ([H]) | 98.0 |

**CSC1CCC(=O)CC1**

| bond | radicals formed | enthalpy of homolysis (kcal/mol) |
| --- | --- | --- |
| C-S | C[S] + O=C1CC[CH]CC1 | 72.4 |
| C-S | methyl radical ([CH3]) + O=C1CCC([S])CC1 | 73.7 |
| C-H | CSC1C[CH]C(=O)CC1 + hydrogen atom ([H]) | 91.6 |
| C-H | CS[C]1CCC(=O)CC1 + hydrogen atom ([H]) | 92.6 |
| C-H | [CH2]SC1CCC(=O)CC1 + hydrogen atom ([H]) | 93.5 |
| C-H | CSC1[CH]CC(=O)CC1 + hydrogen atom ([H]) | 97.3 |

**CSC1CCCCC1=O**

| bond | radicals formed | enthalpy of homolysis (kcal/mol) |
| --- | --- | --- |
| C-S | C[S] + O=C1[CH]CCCC1 | 65.2 |
| C-S | methyl radical ([CH3]) + O=C1CCCCC1[S] | 75.1 |
| C-H | CS[C]1CCCCC1=O + hydrogen atom ([H]) | 83.7 |
| C-H | CSC1CCC[CH]C1=O + hydrogen atom ([H]) | 91.5 |
| C-H | [CH2]SC1CCCCC1=O + hydrogen atom ([H]) | 94.4 |
| C-H | CSC1CC[CH]CC1=O + hydrogen atom ([H]) | 98.7 |
| C-H | CSC1C[CH]CCC1=O + hydrogen atom ([H]) | 99.6 |
| C-H | CSC1[CH]CCCC1=O + hydrogen atom ([H]) | 99.7 |